Conformers (calculated, isolated molecules, atoms numbered as in the SMILES, hydrogens last, from a machine-learned potential, ±0.4 kJ/mol)

CP(C)c1cccc(CNc2ccc(N)c(C(F)(F)F)c2NN)c1:

conformer  shape                                                                                               relative energy (kJ/mol)
1          C1-P2-C4-C5 132°; C7-C8-C9-N10 86°; C8-C9-N10-C11 58°; C9-N10-C11-C12 -95°; C13-C14-N15-H39 -153°   0.00
2          C1-P2-C4-C5 -8°; C7-C8-C9-N10 93°; C8-C9-N10-C11 -68°; C9-N10-C11-C12 -69°; C13-C14-N15-H39 -19°    3.08
3          C1-P2-C4-C5 -176°; C7-C8-C9-N10 126°; C8-C9-N10-C11 179°; C9-N10-C11-C12 99°; C13-C14-N15-H39 -20°  5.39
4          C1-P2-C4-C5 -17°; C7-C8-C9-N10 96°; C8-C9-N10-C11 162°; C9-N10-C11-C12 100°; C13-C14-N15-H39 -154°  6.37
5          C1-P2-C4-C5 -31°; C7-C8-C9-N10 -94°; C8-C9-N10-C11 67°; C9-N10-C11-C12 80°; C13-C14-N15-H39 27°     10.33

O=C1O[C@@H](Cl)C[C@H]1CO:

conformer  shape                                                                 relative energy (kJ/mol)
1          C6-C7-C8-O9 -179°; C7-C8-O9-H16 -57°; hydrogen bond O9-H···O1 2.14 Å  0.00
2          C6-C7-C8-O9 60°; C7-C8-O9-H16 76°                                     0.84
3          C6-C7-C8-O9 49°; C7-C8-O9-H16 153°                                    7.31
4          C6-C7-C8-O9 -64°; C7-C8-O9-H16 -177°                                  7.36
5          C6-C7-C8-O9 -62°; C7-C8-O9-H16 -80°                                   10.89

COC(=O)c1c([C@@](Cl)(CS(N)(=O)=O)OCCO)nsc1C#N:

conformer  shape                                                                                                                        relative energy (kJ/mol)
1          C1-O2-C3-O4 -1°; O2-C3-C5-C6 125°; C5-C6-C7-Cl8 97°; C6-C7-C9-S10 72°; C7-C9-S10-N11 -162°; hydrogen bond O17-H···O4 1.98 Å  0.00
2          C1-O2-C3-O4 -1°; O2-C3-C5-C6 136°; C5-C6-C7-Cl8 -52°; C6-C7-C9-S10 61°; C7-C9-S10-N11 -173°                                  12.62
3          C1-O2-C3-O4 0°; O2-C3-C5-C6 117°; C5-C6-C7-Cl8 -19°; C6-C7-C9-S10 -47°; C7-C9-S10-N11 -68°; hydrogen bond N11-H···O4 1.99 Å  13.92
4          C1-O2-C3-O4 5°; O2-C3-C5-C6 32°; C5-C6-C7-Cl8 163°; C6-C7-C9-S10 -39°; C7-C9-S10-N11 -51°                                    15.90
5          C1-O2-C3-O4 3°; O2-C3-C5-C6 -146°; C5-C6-C7-Cl8 160°; C6-C7-C9-S10 -39°; C7-C9-S10-N11 -58°                                  24.74